Conformers (computed, gas phase, atoms numbered as in the SMILES, hydrogens last, from a machine-learned potential, ±0.4 kJ/mol):

**C/C=C\P(=O)(O)O**

conformer	shape	ΔE (kJ/mol)
1	C2-C3-P4-O5 -3°; C3-P4-O6-H13 110°; C3-P4-O7-H14 -176°	0.00
2	C2-C3-P4-O5 175°; C3-P4-O6-H13 105°; C3-P4-O7-H14 -169°	5.24
3	C2-C3-P4-O5 50°; C3-P4-O6-H13 -51°; C3-P4-O7-H14 -153°	9.12
4	C2-C3-P4-O5 169°; C3-P4-O6-H13 139°; C3-P4-O7-H14 53°	16.42

**O=[N+]([O-])c1ccc(/C=C/[C@H](O)C(F)(F)F)cc1**

conformer	shape	ΔE (kJ/mol)
1	O1-N2-C4-C5 0°; C6-C7-C8-C9 -14°; C8-C9-C10-O11 -1°; C9-C10-O11-H23 176°; C9-C10-C12-F13 -62°	0.00
2	O1-N2-C4-C5 0°; C6-C7-C8-C9 -15°; C8-C9-C10-O11 -10°; C9-C10-O11-H23 -60°; C9-C10-C12-F13 -174°	1.21
3	O1-N2-C4-C5 0°; C6-C7-C8-C9 11°; C8-C9-C10-O11 -122°; C9-C10-O11-H23 51°; C9-C10-C12-F13 -63°	5.88
4	O1-N2-C4-C5 0°; C6-C7-C8-C9 -21°; C8-C9-C10-O11 120°; C9-C10-O11-H23 -54°; C9-C10-C12-F13 -177°	8.33
5	O1-N2-C4-C5 -1°; C6-C7-C8-C9 -12°; C8-C9-C10-O11 134°; C9-C10-O11-H23 172°; C9-C10-C12-F13 -67°	9.80

**O=[N+]([O-])c1ccc(/C=C\[C@H](O)C(F)(F)F)cc1**

conformer	shape	ΔE (kJ/mol)
1	O1-N2-C4-C5 1°; C6-C7-C8-C9 -145°; C8-C9-C10-O11 -90°; C9-C10-O11-H23 -51°; C9-C10-C12-F13 -176°	0.00
2	O1-N2-C4-C5 178°; C6-C7-C8-C9 40°; C8-C9-C10-O11 -99°; C9-C10-O11-H23 -176°; C9-C10-C12-F13 176°	0.72
3	O1-N2-C4-C5 1°; C6-C7-C8-C9 -47°; C8-C9-C10-O11 -126°; C9-C10-O11-H23 179°; C9-C10-C12-F13 54°	1.56
4	O1-N2-C4-C5 0°; C6-C7-C8-C9 -44°; C8-C9-C10-O11 -125°; C9-C10-O11-H23 57°; C9-C10-C12-F13 57°	5.52

**c1ccc(NC[C@H]2CC[C@H]3CCCCSC[C@H]32)cc1**

conformer	shape	ΔE (kJ/mol)
1	C3-C4-N5-C6 -33°; C4-N5-C6-C7 -57°; N5-C6-C7-C8 -166°	0.00
2	C3-C4-N5-C6 20°; C4-N5-C6-C7 176°; N5-C6-C7-C8 -177°	0.50
3	C3-C4-N5-C6 -19°; C4-N5-C6-C7 -174°; N5-C6-C7-C8 -179°	4.75
4	C3-C4-N5-C6 -27°; C4-N5-C6-C7 -61°; N5-C6-C7-C8 -180°	6.46
5	C3-C4-N5-C6 -15°; C4-N5-C6-C7 88°; N5-C6-C7-C8 71°	6.46